A relaxed molecule: calculated positions (Å); atoms in no particular order

Positions:
C1 -0.294 0.766 1.581
H2 1.735 -3.949 -0.089
H3 1.895 -0.440 0.335
C4 -2.005 1.603 -0.051
H5 0.196 2.408 -1.430
H6 0.083 -2.385 -1.121
H7 -0.380 -0.009 -1.648
H8 0.632 1.077 2.071
C9 0.918 -0.711 -0.084
N10 1.489 -3.072 0.351
H11 1.788 -2.102 -1.457
C12 1.042 -2.114 -0.660
H13 1.324 0.260 -1.969
C14 0.443 1.705 -0.637
C15 -0.602 1.780 0.483
O16 -2.261 2.437 -1.084
O17 -2.839 0.846 0.375
C18 -0.120 -0.649 1.034
H19 1.404 2.011 -0.216
H20 -3.178 2.270 -1.335
H21 -1.081 -1.006 0.651
H22 -0.586 2.791 0.901
H23 0.172 -1.308 1.852
H24 0.739 -3.279 0.996
C25 0.567 0.288 -1.183
H26 -1.082 0.782 2.332

Bonds of each atom but hydrogen, with their lengths:
C1: H8 1.093, C15 1.526, C18 1.527, H26 1.089
C4: C15 1.512, O16 1.352, O17 1.204
C9: H3 1.097, C12 1.522, C18 1.527, C25 1.526
N10: H2 1.012, C12 1.463, H24 1.011
C12: H6 1.098, C9 1.522, N10 1.463, H11 1.092
C14: H5 1.088, C15 1.534, H19 1.093, C25 1.524
C15: C1 1.526, C4 1.512, C14 1.534, H22 1.094
O16: C4 1.352, H20 0.965
O17: C4 1.204
C18: C1 1.527, C9 1.527, H21 1.094, H23 1.090
C25: H7 1.096, C9 1.526, H13 1.092, C14 1.524

Double bond: C4=O17

C15 [C@@H]: H22, C4, C1 clockwise seen from C14

SMILES: NC[C@H]1CC[C@@H](C(=O)O)CC1

Atoms in the order of the SMILES: N10, C12, C9, C25, C14, C15, C4, O17, O16, C1, C18